Calculated bond dissociation enthalpies (isolated molecules, 298.15 K, ±2 kJ/mol):

**CSC(CC=O)Cc1ccc(Cl)cc1**

bond: radicals formed, bond dissociation enthalpy (kJ/mol)
- C-S: [CH3] (methyl radical) + O=CCC([S])Cc1ccc(Cl)cc1, 310
- C-S: C[S] + O=CC[CH]Cc1ccc(Cl)cc1, 301
- C-C: CS[CH]Cc1ccc(Cl)cc1 + [CH2]C=O, 318
- C-C: [CH2]C(Cc1ccc(Cl)cc1)SC + [CH]=O (formyl radical), 348
- C-C: CS[CH]CC=O + [CH2]c1ccc(Cl)cc1, 294
- C-C: [CH2]C(CC=O)SC + Clc1cc[c]cc1, 435
- C-Cl: CSC(CC=O)Cc1cc[c]cc1 + [Cl] (chlorine atom), 406
- C-H: [CH2]SC(CC=O)Cc1ccc(Cl)cc1 + [H] (hydrogen atom), 395
- C-H: CS[C](CC=O)Cc1ccc(Cl)cc1 + [H] (hydrogen atom), 387
- C-H: CSC([CH]C=O)Cc1ccc(Cl)cc1 + [H] (hydrogen atom), 374
- C-H: CSC(C[C]=O)Cc1ccc(Cl)cc1 + [H] (hydrogen atom), 375
- C-H: CSC([CH]c1ccc(Cl)cc1)CC=O + [H] (hydrogen atom), 366
- C-H: CSC(CC=O)Cc1[c]cc(Cl)cc1 + [H] (hydrogen atom), 471
- C-H: CSC(CC=O)Cc1c[c]c(Cl)cc1 + [H] (hydrogen atom), 478

**CC(=O)Oc1cccc(NC(=O)CC(N)=O)c1**

- C-C: [CH3] (methyl radical) + NC(=O)CC(=O)Nc1cccc(O[C]=O)c1, 388
- C-O: C[C]=O (acetyl radical) + NC(=O)CC(=O)Nc1cccc([O])c1, 318
- C-O: CC([O])=O + NC(=O)CC(=O)Nc1c[c]ccc1, 418
- C-N: CC(=O)Oc1c[c]ccc1 + [NH]C(=O)CC(N)=O, 473
- C-N: CC(=O)Oc1cccc([NH])c1 + NC(=O)C[C]=O, 364
- C-C: CC(=O)Oc1cccc(N[C]=O)c1 + [CH2]C(N)=O, 364
- C-C: [CH2]C(=O)Nc1cccc(OC(C)=O)c1 + N[C]=O, 360
- C-N: CC(=O)Oc1cccc(NC(=O)C[C]=O)c1 + [NH2] (amino radical), 427
- C-H: [CH2]C(=O)Oc1cccc(NC(=O)CC(N)=O)c1 + [H] (hydrogen atom), 412
- C-H: CC(=O)Oc1[c]ccc(NC(=O)CC(N)=O)c1 + [H] (hydrogen atom), 478
- C-H: CC(=O)Oc1c[c]cc(NC(=O)CC(N)=O)c1 + [H] (hydrogen atom), 473
- C-H: CC(=O)Oc1cc[c]c(NC(=O)CC(N)=O)c1 + [H] (hydrogen atom), 478
- N-H: CC(=O)Oc1cccc([N]C(=O)CC(N)=O)c1 + [H] (hydrogen atom), 412
- C-H: CC(=O)Oc1cccc(NC(=O)[CH]C(N)=O)c1 + [H] (hydrogen atom), 387
- N-H: CC(=O)Oc1cccc(NC(=O)CC([NH])=O)c1 + [H] (hydrogen atom), 479
- C-H: CC(=O)Oc1[c]c(NC(=O)CC(N)=O)ccc1 + [H] (hydrogen atom), 479

**CC(=O)CC(=O)OCc1ccccc1**

- C-C: [CH3] (methyl radical) + O=[C]CC(=O)OCc1ccccc1, 363
- C-C: C[C]=O (acetyl radical) + [CH2]C(=O)OCc1ccccc1, 332
- C-C: [CH2]C(C)=O + O=[C]OCc1ccccc1, 364
- C-O: CC(=O)C[C]=O + [O]Cc1ccccc1, 423
- C-O: CC(=O)CC([O])=O + [CH2]c1ccccc1 (benzyl radical), 329
- C-C: [CH2]OC(=O)CC(C)=O + [c]1ccccc1 (phenyl radical), 433
- C-H: [CH2]C(=O)CC(=O)OCc1ccccc1 + [H] (hydrogen atom), 404
- C-H: CC(=O)[CH]C(=O)OCc1ccccc1 + [H] (hydrogen atom), 390
- C-H: CC(=O)CC(=O)O[CH]c1ccccc1 + [H] (hydrogen atom), 368
- C-H: CC(=O)CC(=O)OCc1[c]cccc1 + [H] (hydrogen atom), 473
- C-H: CC(=O)CC(=O)OCc1c[c]ccc1 + [H] (hydrogen atom), 472
- C-H: CC(=O)CC(=O)OCc1cc[c]cc1 + [H] (hydrogen atom), 472

**Clc1ccc(CCCBr)cc1**

- C-Cl: [Cl] (chlorine atom) + BrCCCc1cc[c]cc1, 406
- C-C: Clc1cc[c]cc1 + [CH2]CCBr, 438
- C-C: [CH2]c1ccc(Cl)cc1 + [CH2]CBr, 319
- C-C: [CH2]Cc1ccc(Cl)cc1 + [CH2]Br, 382
- C-Br: [CH2]CCc1ccc(Cl)cc1 + [Br] (bromine atom), 303
- C-H: Clc1[c]cc(CCCBr)cc1 + [H] (hydrogen atom), 478
- C-H: Clc1c[c]c(CCCBr)cc1 + [H] (hydrogen atom), 471
- C-H: Clc1ccc([CH]CCBr)cc1 + [H] (hydrogen atom), 371
- C-H: Clc1ccc(C[CH]CBr)cc1 + [H] (hydrogen atom), 404
- C-H: Clc1ccc(CC[CH]Br)cc1 + [H] (hydrogen atom), 415